Relaxed molecules, calculated positions (Å). Atoms in the order of the SMILES, hydrogens last

## O=C(NBr)NC(F)(F)F

{"atoms": ["O", "C", "N", "Br", "N", "C", "F", "F", "F", "H", "H"],
 "positions": [[-0.62, -1.42, -0.98], [-0.52, -0.25, -0.7], [-1.27, 0.7, -1.4], [-0.65, 2.45, -1.55], [0.22, 0.24, 0.35], [0.87, -0.62, 1.26], [0.03, -1.43, 1.89], [1.46, 0.15, 2.17], [1.79, -1.37, 0.68], [-1.51, 0.34, -2.31], [0.2, 1.21, 0.58]]}

## CC(=O)CC[C@H](Oc1ccccc1)C(=O)O

{"atoms": ["C", "C", "O", "C", "C", "C", "O", "C", "C", "C", "C", "C", "C", "C", "O", "O", "H", "H", "H", "H", "H", "H", "H", "H", "H", "H", "H", "H", "H", "H"],
 "positions": [[3.99, 0.09, 1.56], [2.54, -0.16, 1.25], [1.65, 0.5, 1.75], [2.24, -1.28, 0.28], [0.82, -1.27, -0.25], [0.43, -0.01, -1.03], [-0.93, -0.08, -1.43], [-1.91, 0.27, -0.53], [-1.65, 0.69, 0.77], [-2.73, 1.04, 1.58], [-4.04, 0.97, 1.12], [-4.27, 0.54, -0.19], [-3.21, 0.19, -1.01], [1.27, 0.14, -2.29], [2.45, 0.31, -2.25], [0.6, 0.06, -3.45], [4.5, -0.85, 1.79], [4.46, 0.5, 0.67], [4.09, 0.79, 2.38], [2.43, -2.22, 0.82], [2.97, -1.24, -0.53], [0.66, -2.13, -0.9], [0.12, -1.36, 0.59], [0.61, 0.88, -0.43], [-0.65, 0.74, 1.17], [-2.54, 1.36, 2.6], [-4.86, 1.24, 1.76], [-5.28, 0.48, -0.57], [-3.38, -0.14, -2.03], [-0.34, -0.03, -3.22]]}

## C=CCOCc1ccc([N+](=O)[O-])cc1

{"atoms": ["C", "C", "C", "O", "C", "C", "C", "C", "C", "N", "O", "O", "C", "C", "H", "H", "H", "H", "H", "H", "H", "H", "H", "H", "H"],
 "positions": [[3.16, 0.96, -0.97], [2.68, 0.1, -1.87], [1.22, 0.0, -2.22], [0.7, -1.31, -2.01], [0.68, -1.69, -0.65], [-0.31, -0.88, 0.16], [0.03, -0.41, 1.43], [-0.88, 0.32, 2.19], [-2.12, 0.57, 1.65], [-3.09, 1.35, 2.44], [-2.74, 1.74, 3.54], [-4.19, 1.56, 1.94], [-2.49, 0.13, 0.39], [-1.57, -0.6, -0.35], [2.5, 1.64, -0.44], [4.22, 1.02, -0.76], [3.34, -0.58, -2.39], [1.07, 0.2, -3.28], [0.65, 0.74, -1.64], [0.38, -2.73, -0.65], [1.67, -1.61, -0.2], [1.02, -0.61, 1.83], [-0.63, 0.68, 3.17], [-3.48, 0.36, 0.01], [-1.83, -0.95, -1.34]]}